# Calculated conformers (isolated molecules, atoms numbered as in the SMILES, hydrogens last, machine-learned potential, ±0.4 kJ/mol)

## CCOCN(C)c1ncccc1C(N)=O

conformer	shape	ΔE (kJ/mol)
1	C1-C2-O3-C4 -65°; C2-O3-C4-N5 -66°; O3-C4-N5-C6 -48°; C4-N5-C7-N8 -126°; C11-C12-C13-N14 -145°	0.00
2	C1-C2-O3-C4 179°; C2-O3-C4-N5 -178°; O3-C4-N5-C6 77°; C4-N5-C7-N8 -122°; C11-C12-C13-N14 -150°	0.56
3	C1-C2-O3-C4 179°; C2-O3-C4-N5 76°; O3-C4-N5-C6 69°; C4-N5-C7-N8 -20°; C11-C12-C13-N14 156°	2.18
4	C1-C2-O3-C4 180°; C2-O3-C4-N5 -178°; O3-C4-N5-C6 -61°; C4-N5-C7-N8 -118°; C11-C12-C13-N14 -149°	3.11

## CCO[C@H](CCc1nnon1)n1cnc(SC=O)n1

conformer	shape	ΔE (kJ/mol)
1	C1-C2-O3-C4 -179°; C2-O3-C4-C5 -160°; O3-C4-C5-C6 73°; C4-C5-C6-C7 -62°; C5-C6-C7-N8 -64°	0.00
2	C1-C2-O3-C4 180°; C2-O3-C4-C5 -161°; O3-C4-C5-C6 61°; C4-C5-C6-C7 61°; C5-C6-C7-N8 78°	0.19
3	C1-C2-O3-C4 172°; C2-O3-C4-C5 -172°; O3-C4-C5-C6 58°; C4-C5-C6-C7 60°; C5-C6-C7-N8 63°	0.64
4	C1-C2-O3-C4 -177°; C2-O3-C4-C5 -160°; O3-C4-C5-C6 -55°; C4-C5-C6-C7 177°; C5-C6-C7-N8 -62°	3.47
5	C1-C2-O3-C4 -180°; C2-O3-C4-C5 -165°; O3-C4-C5-C6 -175°; C4-C5-C6-C7 -61°; C5-C6-C7-N8 -38°	5.17